Binding of pairs of molecules (calculated, isolated molecules, best geometry found, against the relaxed molecules far apart, from a machine-learned potential, ±0.4 kJ/mol)

pair                                           energy gained on contact (kJ/mol)  closest contact
C=C(C)C=C=O with trimethylamine (CN(C)C)       19                                 H···N 2.24 Å
acetate (CC(=O)[O-]) with acetamide (CC(N)=O)  108                                O···H 1.74 Å
CC[S@@](C)=O with hydrogen fluoride (F)        56                                 O···H 1.60 Å